**Isomers, computed (gas phase, 298.15 K)**

C12H11F3N4O3S (±1 kcal/mol):

isomer,ΔH relative to the lowest isomer listed (kcal/mol)
FC(F)(F)O[C@@H]1c2ccccc2CN[C@H]1SCOc1nnno1,52.7
CNc1ccccc1NS(=O)(=O)c1cnc(C(F)(F)F)nc1O,0.0

C7H14N2OS (±0.2 kcal/mol):

isomer,ΔH relative to the lowest isomer listed (kcal/mol)
CC(C)C[C@@](N)(C#N)[S@@](C)=O,0.1
CC(C)C[C@@](N)(C#N)[S@](C)=O,0.0

C10H13FO (±0.5 kcal/mol):

isomer,ΔH relative to the lowest isomer listed (kcal/mol)
C#CC[C@@H](C=C)OC/C=C/CF,82.8
COCCc1cccc(CF)c1,14.6
F[C@H]1CC[C@H](c2ccco2)CC1,5.9
OCCC[C@@H](F)c1ccccc1,2.8
C[C@@H](CO)Cc1ccc(F)cc1,1.4
O[C@@H](CF)CCc1ccccc1,0.6
OCC[C@@H](F)Cc1ccccc1,0.5
Cc1ccc([C@@H](F)CCO)cc1,0.0

C8H18N2O (±0.5 kcal/mol):

isomer,ΔH relative to the lowest isomer listed (kcal/mol)
CN(C)CCCCCC(N)=O,6.4
CC(=O)NCCCCCCN,0.0